Proton affinities, computed (gas phase, 298.15 K, from a machine-learned potential, ±0.02 eV)

FCOc1ccnnn1

ion formed       atom  proton affinity (eV)
FCOc1ccn[nH+]n1  N     9.121
FCOc1cc[nH+]nn1  N     9.103
FCOc1ccnn[nH+]1  N     8.887
FC[OH+]c1ccnnn1  O     6.953

FCc1cnncn1

ion formed      atom  proton affinity (eV)
FCc1cn[nH+]cn1  N     9.036
FCc1c[nH+]ncn1  N     8.926
FCc1cnnc[nH+]1  N     8.618

FCc1nc(F)ns1

ion formed        atom  proton affinity (eV)
FCc1[nH+]c(F)ns1  N     8.474
FCc1nc(F)[nH+]s1  N     8.428

Fc1ccccc1CS

ion formed        atom  proton affinity (eV)
Fc1ccccc1C[SH2+]  S     8.353

Fc1ccnn1C(F)F

ion formed         atom  proton affinity (eV)
Fc1cc[nH+]n1C(F)F  N     8.827

Fc1ccnnc1Br

ion formed       atom  proton affinity (eV)
Fc1cc[nH+]nc1Br  N     9.162
Fc1ccn[nH+]c1Br  N     9.076

Fc1ccnnn1

ion formed     atom  proton affinity (eV)
Fc1ccn[nH+]n1  N     8.765
Fc1cc[nH+]nn1  N     8.680
Fc1ccnn[nH+]1  N     8.500

Fc1ccns1

ion formed    atom  proton affinity (eV)
Fc1cc[nH+]s1  N     8.878

Fc1cn[nH]c1

ion formed       atom  proton affinity (eV)
Fc1c[nH][nH+]c1  N     8.964

Fc1cn[nH]n1

ion formed       atom  proton affinity (eV)
Fc1c[nH+][nH]n1  N     8.254
Fc1cn[nH][nH+]1  N     8.180